**Enthalpies of isomers (calculated, gas phase, 298.15 K)**

**C7H14N2 (±0.19 kcal/mol)**

isomer: relative enthalpy (kcal/mol)
C[C@@H]1[C@H]2CC[C@@H](NN)[C@@H]12: 0.0
C[C@@H]1[C@@H]2CC[C@@H](NN)[C@H]12: 4.1

**C7H6O2S (±0.5 kcal/mol)**

O=C1OC[C@@H]1c1cccs1: 0.0
O=C=C(CO)c1cccs1: 14.3
O=CC(=S)Cc1ccco1: 21.5
O=C(c1cccs1)[C@@H]1CO1: 22.0
O=C=C(S)Cc1ccco1: 22.2